Computed bonds broken and formed (isolated molecules, 298.15 K, bond dissociation enthalpies in kJ/mol, machine-learned potential, ±1.9 kJ/mol)

NC(=O)CSCCl + F → NC(=O)CSCF + Cl; broken C-Cl in NC(=O)CSCCl 316.0, F-H in F 570.3; formed C-F in NC(=O)CSCF 438.5, Cl-H in Cl 431.1; ΔH 886.3 - 869.6 = 16.7 kJ/mol